Conformers of C=CC/C=C\CCN (calculated, isolated molecules, atoms numbered as in the SMILES, hydrogens last, ±0.004 eV):

conformer	shape	relative energy (eV)
1	C1-C2-C3-C4 -112°; C2-C3-C4-C5 -110°; C4-C5-C6-C7 109°; C5-C6-C7-N8 -63°; C6-C7-N8-H20 64°	0.000
2	C1-C2-C3-C4 -124°; C2-C3-C4-C5 116°; C4-C5-C6-C7 -103°; C5-C6-C7-N8 65°; C6-C7-N8-H20 64°	0.017
3	C1-C2-C3-C4 10°; C2-C3-C4-C5 -104°; C4-C5-C6-C7 -108°; C5-C6-C7-N8 64°; C6-C7-N8-H20 64°	0.024
4	C1-C2-C3-C4 11°; C2-C3-C4-C5 -106°; C4-C5-C6-C7 112°; C5-C6-C7-N8 176°; C6-C7-N8-H20 66°	0.052
5	C1-C2-C3-C4 -9°; C2-C3-C4-C5 104°; C4-C5-C6-C7 105°; C5-C6-C7-N8 177°; C6-C7-N8-H20 -59°	0.054